Calculated reaction enthalpies from bond strengths (isolated molecules, 298.15 K, bond dissociation enthalpies in kJ/mol, ±2 kJ/mol)

C#CC=CC(=O)CCC(C)=O + methane, C → acetone, CC(C)=O + C#CC=CC(=O)CC
Broken: C-C in C#CC=CC(=O)CCC(C)=O 357, C-H in methane, C 438
Formed: C-C in acetone, CC(C)=O 352, C-H in C#CC=CC(=O)CC 425
ΔH = 795 - 777 = 18 kJ/mol

C#CC=CC(=O)Cc1ccc(OC)cc1 + chlorine, ClCl → COc1ccc(CC(=O)C=CCl)cc1 + chloroacetylene, C#CCl
Broken: C-C in C#CC=CC(=O)Cc1ccc(OC)cc1 578, Cl-Cl in chlorine, ClCl 242
Formed: C-Cl in COc1ccc(CC(=O)C=CCl)cc1 397, C-Cl in chloroacetylene, C#CCl 459
ΔH = 820 - 856 = -36 kJ/mol